Conformers of O=[N+]([O-])CN[C@@]1(F)[C@@H]([C@@H](O)C2CCCCC2)[C@H]1C#CO, computed (gas phase, atoms numbered as in the SMILES, hydrogens last, machine-learned potential, ±0.004 eV)

| conformer | shape | energy above the lowest (eV) |
| --- | --- | --- |
| 1 | O1-N2-C4-N5 160°; N2-C4-N5-C6 -115°; C4-N5-C6-F7 -67°; C6-C8-C9-O10 142°; C8-C9-O10-H26 -66°; C9 on C11 equatorial | 0.000 |
| 2 | O1-N2-C4-N5 62°; N2-C4-N5-C6 83°; C4-N5-C6-F7 64°; C6-C8-C9-O10 12°; C8-C9-O10-H26 161°; C9 on C11 equatorial; hydrogen bond N5-H···O10 1.94 Å; hydrogen bond O20-H···O1 2.09 Å | 0.025 |
| 3 | O1-N2-C4-N5 37°; N2-C4-N5-C6 78°; C4-N5-C6-F7 -74°; C6-C8-C9-O10 35°; C8-C9-O10-H26 43°; C9 on C11 equatorial | 0.098 |
| 4 | O1-N2-C4-N5 -18°; N2-C4-N5-C6 -134°; C4-N5-C6-F7 -77°; C6-C8-C9-O10 14°; C8-C9-O10-H26 48°; C9 on C11 equatorial | 0.116 |
| 5 | O1-N2-C4-N5 84°; N2-C4-N5-C6 -69°; C4-N5-C6-F7 -58°; C6-C8-C9-O10 19°; C8-C9-O10-H26 -128°; C9 on C11 equatorial | 0.185 |